Bond strengths, calculated (gas phase, 298.15 K, some bonds left out, from a machine-learned potential, ±1.9 kJ/mol)

CCC(O)COOC

| bond | radicals formed | bond dissociation enthalpy (kJ/mol) |
| --- | --- | --- |
| O-H | CCC([O])COOC + hydrogen atom ([H]) | 449 |
| C-H | [CH2]CC(O)COOC + hydrogen atom ([H]) | 426 |
| C-H | C[CH]C(O)COOC + hydrogen atom ([H]) | 420 |
| C-O | CC[CH]COOC + hydroxyl radical ([OH]) | 408 |
| C-H | CC[C](O)COOC + hydrogen atom ([H]) | 396 |
| C-C | methyl radical ([CH3]) + [CH2]C(O)COOC | 379 |
| C-C | ethyl radical ([CH2]C) + COOC[CH]O | 360 |
| C-O | [CH2]C(O)CC + CO[O] | 296 |
| C-O | CCC(O)CO[O] + methyl radical ([CH3]) | 283 |
| O-O | CCC(O)C[O] + methoxy radical (C[O]) | 161 |

CC(=O)c1ncsn1

| bond | radicals formed | bond dissociation enthalpy (kJ/mol) |
| --- | --- | --- |
| C-H | CC(=O)c1n[c]sn1 + hydrogen atom ([H]) | 471 |
| C-C | acetyl radical (C[C]=O) + [c]1ncsn1 | 402 |
| C-H | [CH2]C(=O)c1ncsn1 + hydrogen atom ([H]) | 401 |
| C-C | methyl radical ([CH3]) + O=[C]c1ncsn1 | 370 |

CN(C)CC(=O)Cl

| bond | radicals formed | bond dissociation enthalpy (kJ/mol) |
| --- | --- | --- |
| C-H | [CH2]N(C)CC(=O)Cl + hydrogen atom ([H]) | 389 |
| C-Cl | CN(C)C[C]=O + chlorine atom ([Cl]) | 349 |
| C-N | methyl radical ([CH3]) + C[N]CC(=O)Cl | 341 |
| C-C | [CH2]N(C)C + O=[C]Cl | 328 |
| C-H | CN(C)[CH]C(=O)Cl + hydrogen atom ([H]) | 326 |
| C-N | C[N]C + [CH2]C(=O)Cl | 314 |